## Tautomers (computed, isolated molecules, 298.15 K, machine-learned potential, ±1.7 kJ/mol)

tautomer A,tautomer B,ΔH (A to B) (kJ/mol),ΔG (A to B) (kJ/mol),B at equilibrium (%)
C=Cc1cc[nH]c(=O)c1,C=Cc1ccnc(O)c1,-0.7,-0.4,54
CC(O)=CC1CCCO1,CC(=O)CC1CCCO1,-30.6,-35.7,>99
C=C(O)CC1CCCO1,CC(=O)CC1CCCO1,-40.3,-45.7,>99